# Calculated bond strengths (isolated molecules, 298.15 K, machine-learned potential, ±2 kJ/mol)

## CC(=O)OCC=C=C[N+](=O)[O-]

| bond | radicals formed | bond dissociation enthalpy (kJ/mol) |
| --- | --- | --- |
| C-C | [CH3] + O=[C]OCC=C=C[N+](=O)[O-] | 399.1 |
| C-O | C[C]=O + [O]CC=C=C[N+](=O)[O-] | 419.0 |
| C-O | CC([O])=O + [CH2]C=C=C[N+](=O)[O-] | 311.4 |
| C-C | [CH2]OC(C)=O + [CH]=C=C[N+](=O)[O-] | 327.1 |
| C-H | [CH2]C(=O)OCC=C=C[N+](=O)[O-] + [H] | 413.8 |
| C-H | CC(=O)O[CH]C=C=C[N+](=O)[O-] + [H] | 353.0 |
| C-H | CC(=O)OC[C]=C=C[N+](=O)[O-] + [H] | 373.5 |
| C-H | CC(=O)OCC=C=[C][N+](=O)[O-] + [H] | 432.9 |
| C-N | [CH]=C=CCOC(C)=O + O=[N+][O-] | 196.7 |

## CC(C)(C)C=C=CCC(F)F

| bond | radicals formed | bond dissociation enthalpy (kJ/mol) |
| --- | --- | --- |
| C-C | [CH3] + C[C](C)C=C=CCC(F)F | 313.7 |
| C-C | C[C](C)C + [CH]=C=CCC(F)F | 325.0 |
| C-C | [CH]=C=CC(C)(C)C + [CH2]C(F)F | 344.0 |
| C-C | [CH2]C=C=CC(C)(C)C + F[CH]F | 347.4 |
| C-F | CC(C)(C)C=C=CC[CH]F + [F] | 509.4 |
| C-H | [CH2]C(C)(C)C=C=CCC(F)F + [H] | 428.3 |
| C-H | CC(C)(C)[C]=C=CCC(F)F + [H] | 371.3 |
| C-H | CC(C)(C)C=C=[C]CC(F)F + [H] | 375.0 |
| C-H | CC(C)(C)C=C=C[CH]C(F)F + [H] | 370.7 |
| C-H | CC(C)(C)C=C=CC[C](F)F + [H] | 426.1 |

## CC(C)(C)CC=C=CC1CCC1

| bond | radicals formed | bond dissociation enthalpy (kJ/mol) |
| --- | --- | --- |
| C-C | [CH3] + C[C](C)CC=C=CC1CCC1 | 365.6 |
| C-C | C[C](C)C + [CH2]C=C=CC1CCC1 | 311.5 |
| C-C | [CH2]C(C)(C)C + [CH]=C=CC1CCC1 | 332.1 |
| C-C | [CH]=C=CCC(C)(C)C + [CH]1CCC1 | 336.8 |
| C-H | [CH2]C(C)(C)CC=C=CC1CCC1 + [H] | 429.1 |
| C-H | CC(C)(C)[CH]C=C=CC1CCC1 + [H] | 367.9 |
| C-H | CC(C)(C)C[C]=C=CC1CCC1 + [H] | 358.7 |
| C-H | CC(C)(C)CC=C=[C]C1CCC1 + [H] | 366.0 |
| C-H | CC(C)(C)CC=C=C[C]1CCC1 + [H] | 363.3 |
| C-H | CC(C)(C)CC=C=CC1[CH]CC1 + [H] | 419.9 |
| C-H | CC(C)(C)CC=C=CC1C[CH]C1 + [H] | 419.9 |

## CC(C)(C)CC=C=COC(F)(F)F

| bond | radicals formed | bond dissociation enthalpy (kJ/mol) |
| --- | --- | --- |
| C-C | [CH3] + C[C](C)CC=C=COC(F)(F)F | 367.4 |
| C-C | C[C](C)C + [CH2]C=C=COC(F)(F)F | 310.0 |
| C-C | [CH2]C(C)(C)C + [CH]=C=COC(F)(F)F | 333.7 |
| C-O | [CH]=C=CCC(C)(C)C + [O]C(F)(F)F | 351.8 |
| C-O | CC(C)(C)CC=C=C[O] + F[C](F)F | 332.4 |
| C-F | CC(C)(C)CC=C=CO[C](F)F + [F] | 532.3 |
| C-H | [CH2]C(C)(C)CC=C=COC(F)(F)F + [H] | 429.6 |
| C-H | CC(C)(C)[CH]C=C=COC(F)(F)F + [H] | 367.1 |
| C-H | CC(C)(C)C[C]=C=COC(F)(F)F + [H] | 357.1 |
| C-H | CC(C)(C)CC=C=[C]OC(F)(F)F + [H] | 419.5 |